**Acidities of N#CC(N)CBr (calculated, isolated molecules, 298.15 K, ±0.018 eV)**

| ion formed | atom | deprotonation enthalpy (eV) |
| --- | --- | --- |
| N#CC([NH-])CBr | N | 15.840 |